**Calculated reaction enthalpies from bond strengths (isolated molecules, 298.15 K, bond dissociation enthalpies in kcal/mol, ±0.5 kcal/mol)**

O=C(O)c1ncoc1F + water (O) -> O=C(O)O + Fc1cnco1: ΔH -1.7 kcal/mol
  broken: C-C in O=C(O)c1ncoc1F 111.9, O-H in water (O) 118.6
  formed: C-O in O=C(O)O 111.2, C-H in Fc1cnco1 121.0

CC(CO)CF + hydrogen peroxide (OO) -> water (O) + CC(CF)C(O)O: ΔH -73.9 kcal/mol
  broken: H-C in CC(CO)CF 95.7, O-O in hydrogen peroxide (OO) 50.1
  formed: H-O in water (O) 118.6, C-O in CC(CF)C(O)O 101.1